Geometry, calculated (gas phase, Å, at the energy minimum)

Cc1ccc(CCCCCO)cc1, C12H18O

31
C12H18O
C 0.804 0.369 -4.463
C 0.994 0.027 -3.012
O -3.463 1.086 1.309
H -3.365 -0.463 2.685
C 0.759 -0.058 2.086
C 1.399 -0.635 -0.293
C -3.051 0.581 2.571
H 1.065 0.983 1.946
H -1.337 0.402 3.828
C -1.554 0.694 2.796
H -3.043 0.562 0.625
C 1.939 0.531 -0.838
H 1.313 -2.000 1.341
C 0.454 -1.136 -2.469
C -0.739 -0.173 1.846
H -1.045 -1.219 1.956
H -0.074 -0.127 -4.871
H 2.643 -0.859 1.425
H 1.667 0.058 -5.054
C 1.587 -0.957 1.165
H -0.130 -1.796 -3.098
H 0.683 1.443 -4.599
H -1.259 1.740 2.687
H 2.170 1.766 -2.572
C 1.740 0.856 -2.173
H 2.524 1.192 -0.210
H -3.590 1.171 3.308
H -0.947 0.107 0.810
H 0.981 -0.313 3.125
C 0.654 -1.461 -1.130
H 0.223 -2.371 -0.731

Rotational constants (GHz): 1.161, 0.381, 0.324

Cc1ccc(CCCOc2ccccc2)cc1, C16H18O

35
C16H18O
H 3.274 -1.210 -3.356
C 3.537 -1.929 -2.583
C -1.636 3.685 -0.828
C 1.246 -1.461 -1.637
C -0.132 -0.529 2.668
C -1.984 1.660 0.423
H -1.283 -1.881 1.457
H -0.993 4.511 -1.098
C -2.908 3.589 -1.370
H -0.169 2.825 0.479
H -4.718 2.429 -1.420
H 0.861 -0.483 3.120
H -0.682 -1.114 -0.759
C -1.163 2.728 0.070
C 2.560 -1.881 -1.442
H 2.340 -2.597 1.873
O -1.629 0.669 1.283
H 0.932 -1.134 -2.620
C -0.264 -1.812 1.839
H -0.234 1.618 2.475
C -3.722 2.517 -1.008
H -3.886 0.722 0.175
H -0.103 -2.669 2.494
C 0.333 -1.452 -0.587
C -0.326 0.726 1.849
C 2.936 -2.284 -0.161
H 0.420 0.780 1.052
H 4.548 -1.710 -2.243
C -3.267 1.558 -0.118
H 3.551 -2.919 -3.041
C 2.025 -2.275 0.888
C 0.707 -1.863 0.691
H 3.953 -2.611 0.017
H -0.861 -0.544 3.479
H -3.264 4.336 -2.064

Rotational constants (GHz): 0.770, 0.252, 0.211

ClCCCC[C@H]1CO1, C6H11ClO

19
C6H11ClO
H -1.573 0.121 1.387
H 2.561 2.327 -1.710
H 2.601 2.243 0.125
H 0.380 -1.426 1.122
Cl -2.497 -2.369 -0.982
C -1.340 -2.415 0.387
H -1.940 -2.369 1.292
H 0.213 -1.340 -0.618
C -0.991 0.094 0.462
H 0.260 1.345 -1.711
C -0.345 -1.277 0.316
H -0.849 -3.381 0.331
C 0.829 1.314 -0.786
C 2.174 1.881 -0.803
H 0.712 1.122 1.316
H -0.502 2.184 0.609
C 0.022 1.235 0.476
O 1.982 0.465 -0.862
H -1.699 0.247 -0.354

Rotational constants (GHz): 3.920, 0.668, 0.650

ClCCCCCl, C4H8Cl2

14
C4H8Cl2
C 0.988 -0.358 0.009
C 1.083 1.051 -0.535
H 1.834 -0.546 0.671
Cl -1.652 -1.202 -1.570
H 2.045 1.227 -1.006
H -2.453 -0.614 0.550
C -1.567 -0.327 -0.008
H 1.085 -1.033 -0.843
Cl 0.928 2.279 0.762
H 0.298 1.264 -1.255
C -0.305 -0.663 0.757
H -1.631 0.731 -0.245
H -0.318 -1.719 1.027
H -0.334 -0.089 1.685

Rotational constants (GHz): 4.762, 0.980, 0.980